## Conformers (calculated, gas phase, atoms numbered as in the SMILES, hydrogens last, ±0.4 kJ/mol)

### CNc1cncc(Oc2nccc(C(F)(F)F)n2)c1

conformer  shape                                                                        relative energy (kJ/mol)
1          C1-N2-C3-C4 -165°; C6-C7-O8-C9 110°; C7-O8-C9-N10 178°; C12-C13-C14-F15 -1°  0.00
2          C1-N2-C3-C4 -165°; C6-C7-O8-C9 100°; C7-O8-C9-N10 -178°; C12-C13-C14-F15 1°  0.16
3          C1-N2-C3-C4 -164°; C6-C7-O8-C9 77°; C7-O8-C9-N10 6°; C12-C13-C14-F15 116°    2.36
4          C1-N2-C3-C4 15°; C6-C7-O8-C9 77°; C7-O8-C9-N10 -175°; C12-C13-C14-F15 0°     3.20
5          C1-N2-C3-C4 15°; C6-C7-O8-C9 -85°; C7-O8-C9-N10 -3°; C12-C13-C14-F15 1°      4.00

### CSCC[C@@H](C)N[N+](=O)[O-]

conformer  shape                                                                                       relative energy (kJ/mol)
1          C1-S2-C3-C4 -64°; S2-C3-C4-C5 -61°; C3-C4-C5-C6 -48°; C4-C5-N7-N8 167°; C5-N7-N8-O9 156°    0.00
2          C1-S2-C3-C4 71°; S2-C3-C4-C5 78°; C3-C4-C5-C6 170°; C4-C5-N7-N8 154°; C5-N7-N8-O9 20°       2.90
3          C1-S2-C3-C4 61°; S2-C3-C4-C5 53°; C3-C4-C5-C6 57°; C4-C5-N7-N8 171°; C5-N7-N8-O9 153°       5.06
4          C1-S2-C3-C4 71°; S2-C3-C4-C5 -179°; C3-C4-C5-C6 174°; C4-C5-N7-N8 172°; C5-N7-N8-O9 -29°    5.36
5          C1-S2-C3-C4 -179°; S2-C3-C4-C5 -179°; C3-C4-C5-C6 173°; C4-C5-N7-N8 171°; C5-N7-N8-O9 -29°  5.71